Conformers, calculated (gas phase, atoms numbered as in the SMILES, hydrogens last, ±0.4 kJ/mol)

**C[C@H]1NCN[C@H]2NCN[C@H]3N[C@@H](NO)[C@@H](C(F)(F)F)C[C@@]231**

conformer: shape, energy above the lowest (kJ/mol)
1: N11-C12-N13-O14 67°; C12-N13-O14-H39 112°; C12-C15-C16-F17 75°; C1 on C2 equatorial; N7 on C6 equatorial; C20 on C21 axial; C10 on C21 equatorial; N5 on C6 equatorial; N11 on C10 equatorial; C20 on C21 axial; C2 on C21 equatorial; N9 on C10 axial; N13 on C12 axial; C16 on C15 equatorial; C2 on C21 axial; C6 on C21 equatorial; hydrogen bond N9-H···O14 1.88 Å, 0.0
2: N11-C12-N13-O14 -160°; C12-N13-O14-H39 120°; C12-C15-C16-F17 -170°; C1 on C2 equatorial; N7 on C6 equatorial; C20 on C21 axial; C10 on C21 equatorial; N5 on C6 equatorial; N11 on C10 equatorial; C20 on C21 axial; C2 on C21 equatorial; N9 on C10 axial; N13 on C12 axial; C16 on C15 equatorial; C2 on C21 axial; C6 on C21 equatorial, 4.7
3: N11-C12-N13-O14 -57°; C12-N13-O14-H39 100°; C12-C15-C16-F17 -166°, 7.0
4: N11-C12-N13-O14 -51°; C12-N13-O14-H39 99°; C12-C15-C16-F17 71°; C1 on C2 equatorial; N7 on C6 equatorial; C20 on C21 axial; C10 on C21 equatorial; N5 on C6 equatorial; N11 on C10 equatorial; C20 on C21 axial; C2 on C21 equatorial; N9 on C10 axial; N13 on C12 axial; C16 on C15 equatorial; C2 on C21 axial; C6 on C21 equatorial; hydrogen bond O14-H···N9 2.07 Å, 11.2

**C[C@H]1NCN[C@H]2NCN[C@@H]3N[C@H](NO)[C@@H](C(F)(F)F)C[C@]231**

1: N11-C12-N13-O14 57°; C12-N13-O14-H39 124°; C12-C15-C16-F17 50°; C1 on C2 axial; N7 on C6 axial; C20 on C21 axial; C10 on C21 equatorial; N5 on C6 equatorial; N11 on C10 axial; C20 on C21 equatorial; C2 on C21 axial; N9 on C10 equatorial; N13 on C12 equatorial; C16 on C15 equatorial; C2 on C21 equatorial; C6 on C21 axial, 0.0
2: N11-C12-N13-O14 -76°; C12-N13-O14-H39 107°; C12-C15-C16-F17 58°; C1 on C2 axial; N7 on C6 axial; C20 on C21 axial; C10 on C21 equatorial; N5 on C6 equatorial; N11 on C10 axial; C20 on C21 equatorial; C2 on C21 axial; N9 on C10 equatorial; N13 on C12 equatorial; C16 on C15 equatorial; C2 on C21 equatorial; C6 on C21 axial, 1.9
3: N11-C12-N13-O14 143°; C12-N13-O14-H39 113°; C12-C15-C16-F17 57°; C1 on C2 axial; N7 on C6 axial; C20 on C21 axial; C10 on C21 equatorial; N5 on C6 equatorial; N11 on C10 axial; C20 on C21 equatorial; C2 on C21 axial; N9 on C10 equatorial; N13 on C12 equatorial; C16 on C15 equatorial; C2 on C21 equatorial; C6 on C21 axial, 14.9

**CCc1cc(Cl)c(O)c(C(=O)N[C@H]2CCCS2)c1**

1: C1-C2-C3-C4 81°; C5-C7-O8-H25 -180°; C7-C9-C10-O11 1°; C9-C10-N12-C13 176°; C10-N12-C13-C14 81°; hydrogen bond O8-H···O11 1.65 Å, 0.0
2: C1-C2-C3-C4 -82°; C5-C7-O8-H25 177°; C7-C9-C10-O11 9°; C9-C10-N12-C13 176°; C10-N12-C13-C14 82°; hydrogen bond O8-H···O11 1.67 Å, 0.1
3: C1-C2-C3-C4 80°; C5-C7-O8-H25 -177°; C7-C9-C10-O11 -9°; C9-C10-N12-C13 179°; C10-N12-C13-C14 89°; hydrogen bond O8-H···O11 1.66 Å, 5.7
4: C1-C2-C3-C4 -81°; C5-C7-O8-H25 179°; C7-C9-C10-O11 5°; C9-C10-N12-C13 177°; C10-N12-C13-C14 94°; hydrogen bond O8-H···O11 1.65 Å, 6.4
5: C1-C2-C3-C4 -89°; C5-C7-O8-H25 1°; C7-C9-C10-O11 176°; C9-C10-N12-C13 177°; C10-N12-C13-C14 79°, 10.6

**O=C(OCc1cnccn1)O[C@H]1CC[C@H]2CNCO[C@@H]21**

1: O1-C2-O3-C4 3°; C2-O3-C4-C5 81°; O3-C4-C5-C6 7°; O1-C2-O11-C12 -1°; C2-O11-C12-C13 77°; C14 on C15 equatorial; C12 on C20 equatorial, 0.0
2: O1-C2-O3-C4 -2°; C2-O3-C4-C5 -82°; O3-C4-C5-C6 96°; O1-C2-O11-C12 -4°; C2-O11-C12-C13 135°; C14 on C15 equatorial; C12 on C20 equatorial, 4.9
3: O1-C2-O3-C4 -2°; C2-O3-C4-C5 -166°; O3-C4-C5-C6 25°; O1-C2-O11-C12 173°; C2-O11-C12-C13 158°; C14 on C15 equatorial; C12 on C20 equatorial, 8.8
4: O1-C2-O3-C4 -3°; C2-O3-C4-C5 -85°; O3-C4-C5-C6 92°; O1-C2-O11-C12 -180°; C2-O11-C12-C13 76°; C14 on C15 equatorial; C12 on C20 equatorial, 12.1
5: O1-C2-O3-C4 -6°; C2-O3-C4-C5 -99°; O3-C4-C5-C6 58°; O1-C2-O11-C12 161°; C2-O11-C12-C13 165°; C14 on C15 equatorial; C12 on C20 equatorial, 12.3

**O=C(OCc1cnccn1)O[C@H]1CC[C@@H]2CNCO[C@H]21**

1: O1-C2-O3-C4 -176°; C2-O3-C4-C5 -75°; O3-C4-C5-C6 -12°; O1-C2-O11-C12 -10°; C2-O11-C12-C13 158°; C14 on C15 equatorial; C12 on C20 equatorial, 0.0
2: O1-C2-O3-C4 0°; C2-O3-C4-C5 -83°; O3-C4-C5-C6 1°; O1-C2-O11-C12 -11°; C2-O11-C12-C13 157°; C14 on C15 equatorial; C12 on C20 equatorial, 4.3
3: O1-C2-O3-C4 4°; C2-O3-C4-C5 80°; O3-C4-C5-C6 8°; O1-C2-O11-C12 0°; C2-O11-C12-C13 83°; C14 on C15 equatorial; C12 on C20 equatorial, 5.1
4: O1-C2-O3-C4 0°; C2-O3-C4-C5 176°; O3-C4-C5-C6 -2°; O1-C2-O11-C12 -1°; C2-O11-C12-C13 81°; C14 on C15 equatorial; C12 on C20 equatorial, 5.6
5: O1-C2-O3-C4 2°; C2-O3-C4-C5 85°; O3-C4-C5-C6 -90°; O1-C2-O11-C12 0°; C2-O11-C12-C13 82°; C14 on C15 equatorial; C12 on C20 equatorial, 6.3

**O=C(OCc1cnccn1)O[C@H]1CC[C@@H]2CNCO[C@@H]21**

1: O1-C2-O3-C4 1°; C2-O3-C4-C5 -176°; O3-C4-C5-C6 6°; O1-C2-O11-C12 1°; C2-O11-C12-C13 168°, 0.0
2: O1-C2-O3-C4 0°; C2-O3-C4-C5 173°; O3-C4-C5-C6 -1°; O1-C2-O11-C12 -3°; C2-O11-C12-C13 168°, 0.1
3: O1-C2-O3-C4 -2°; C2-O3-C4-C5 -82°; O3-C4-C5-C6 -7°; O1-C2-O11-C12 1°; C2-O11-C12-C13 80°, 5.3
4: O1-C2-O3-C4 0°; C2-O3-C4-C5 178°; O3-C4-C5-C6 3°; O1-C2-O11-C12 -2°; C2-O11-C12-C13 168°, 7.7
5: O1-C2-O3-C4 9°; C2-O3-C4-C5 68°; O3-C4-C5-C6 -172°; O1-C2-O11-C12 -6°; C2-O11-C12-C13 171°, 10.5